# Deprotonation enthalpies, calculated (isolated molecules, 298.15 K, ±0.5 kcal/mol)

## CCOc1c(N(O)C(=O)C2(CC)CCCO2)n[nH]c1C(F)(F)F

ion formed                                      atom  deprotonation enthalpy (kcal/mol)
CCOc1c(N(O)C(=O)C2(CC)CCCO2)n[n-]c1C(F)(F)F     N     325.5
CCOc1c(N([O-])C(=O)C2(CC)CCCO2)n[nH]c1C(F)(F)F  O     343.6

## COCC(CN)CC(F)F

ion formed          atom  deprotonation enthalpy (kcal/mol)
COCC(C[NH-])CC(F)F  N     386.6

## O=Cc1cccc(NC(=O)CC2CC2)c1

ion formed                     atom  deprotonation enthalpy (kcal/mol)
O=Cc1cccc([N-]C(=O)CC2CC2)c1   N     341.4
O=Cc1cccc(NC(=O)[CH-]C2CC2)c1  C     360.7

## CN(C)CC(=O)CCCO

ion formed           atom  deprotonation enthalpy (kcal/mol)
CN(C)CC(=O)[CH-]CCO  C     352.8
CN(C)[CH-]C(=O)CCCO  C     355.0
CN(C)CC(=O)CCC[O-]   O     372.1

## C=CCNS(=O)(=O)c1cccc(OC(C)=O)c1

ion formed                            atom  deprotonation enthalpy (kcal/mol)
C=CC[N-]S(=O)(=O)c1cccc(OC(C)=O)c1    N     340.0
C=CCNS(=O)(=O)c1cccc(OC([CH2-])=O)c1  C     349.5

## NC(CS)[N+](=O)[O-]

ion formed             atom  deprotonation enthalpy (kcal/mol)
NC(C[S-])[N+](=O)[O-]  S     339.3
N[C-](CS)[N+](=O)[O-]  C     348.1

## COB(O)c1c(C#N)n[nH]c1N

ion formed                  atom  deprotonation enthalpy (kcal/mol)
COB(O)c1c(C#N)n[n-]c1N      N     332.4
COB([O-])c1c(C#N)n[nH]c1N   O     348.8
COB(O)c1c(C#N)n[nH]c1[NH-]  N     350.3

## NC1CC(=O)N(O)C1

ion formed           atom  deprotonation enthalpy (kcal/mol)
NC1CC(=O)N([O-])C1   O     354.6
NC1[CH-]C(=O)N(O)C1  C     359.2
[NH-]C1CC(=O)N(O)C1  N     378.6

## COc1ccc(C=NC[N+](=O)[O-])cc1

ion formed                        atom  deprotonation enthalpy (kcal/mol)
COc1ccc(C=N[CH-][N+](=O)[O-])cc1  C     340.0

## NCC1CCC(CCl)CC1

ion formed           atom  deprotonation enthalpy (kcal/mol)
[NH-]CC1CCC(CCl)CC1  N     392.1